**Isomers of C15H17NO, computed (isolated molecules, 298.15 K, ±1.1 kJ/mol)**

isomer: relative enthalpy (kJ/mol)
CC(=O)N[C@H]1C=C[C@@H](Cc2ccccc2)C=C1: 0.0
CC(=O)N[C@H]1C=C[C@H](Cc2ccccc2)C=C1: 12.0